Calculated forces (±0.9 kJ/mol/Å), one bond to hydrogen stretched or pressed. Atoms in the order of the SMILES, hydrogens last

molecule,bond,relaxed length (Å),length (Å),"force on H, away from its neighbour (kJ/mol/Å)",energy above the relaxed shape (kJ/mol)
O=C(O)[C@H](NCCO)C(F)F,N5–H14,1.012,1.315,-512.3,106.6
COCC(=O)C[C@H](O)S(C)(=O)=O,O8–H21,0.973,1.069,-293.9,16.0